# Computed proton affinities (isolated molecules, 298.15 K, ±2 kJ/mol)

## CCN(N)c1ncno1

| ion formed | atom | proton affinity (kJ/mol) |
| --- | --- | --- |
| CCN(N)c1[nH+]cno1 | N | 917 |
| CCN(N)c1nc[nH+]o1 | N | 879 |
| CCN([NH3+])c1ncno1 | N | 849 |
| CC[NH+](N)c1ncno1 | N | 820 |

## CCN(O)C1CCS1

| ion formed | atom | proton affinity (kJ/mol) |
| --- | --- | --- |
| CC[NH+](O)C1CCS1 | N | 910 |
| CCN([OH2+])C1CCS1 | O | 809 |

## CCN(O)c1ccnc(Cl)n1

| ion formed | atom | proton affinity (kJ/mol) |
| --- | --- | --- |
| CCN(O)c1cc[nH+]c(Cl)n1 | N | 944 |
| CCN(O)c1ccnc(Cl)[nH+]1 | N | 915 |
| CC[NH+](O)c1ccnc(Cl)n1 | N | 855 |

## CCN(c1cn(CN)c(C(F)(F)F)c1Br)C(N)c1nnns1

| ion formed | atom | proton affinity (kJ/mol) |
| --- | --- | --- |
| CC[NH+](c1cn(CN)c(C(F)(F)F)c1Br)C(N)c1nnns1 | N | 932 |
| CCN(c1cn(C[NH3+])c(C(F)(F)F)c1Br)C(N)c1nnns1 | N | 908 |
| CCN(c1cn(CN)c(C(F)(F)F)c1Br)C([NH3+])c1nnns1 | N | 907 |
| CCN(c1cn(CN)c(C(F)(F)F)c1Br)C(N)c1[nH+]nns1 | N | 886 |
| CCN(c1cn(CN)c(C(F)(F)F)c1Br)C(N)c1n[nH+]ns1 | N | 863 |
| CCN(c1cn(CN)c(C(F)(F)F)c1Br)C(N)c1nn[nH+]s1 | N | 845 |